Bond lengths and angles, calculated (isolated molecules, atoms numbered as in the SMILES, hydrogens last):

O=C(Nc1ccncc1)N[C@@H](Cc1cnn[nH]1)C[C@H]1CCS1

bond: length (Å)
- O1=C2: 1.225
- C2-N3: 1.381
- N3-C4: 1.397
- C4:C5: 1.395
- C5:C6: 1.390
- C6:N7: 1.333
- N7:C8: 1.336
- C8:C9: 1.386
- C2-N10: 1.358
- N10-C11: 1.456
- C11-C12: 1.550
- C12-C13: 1.487
- C13:C14: 1.372
- C14:N15: 1.363
- N15:N16: 1.303
- N16:N17: 1.339
- C11-C18: 1.522
- C18-C19: 1.512
- C19-C20: 1.539
- C20-C21: 1.536
- C21-S22: 1.836
- C9:C4: 1.395
- N17:C13: 1.351
- S22-C19: 1.839

angle: value (degrees)
- O1-C2-N3: 119.7
- O1-C2-N10: 122.8
- N3-C2-N10: 117.5
- C2-N3-C4: 129.8
- N3-C4-C5: 123.2
- N3-C4-C9: 119.1
- C5-C4-C9: 117.6
- C4-C5-C6: 118.5
- C5-C6-N7: 124.5
- C6-N7-C8: 116.2
- N7-C8-C9: 124.2
- C8-C9-C4: 119.0
- C2-N10-C11: 118.6
- N10-C11-C12: 112.6

N=Cc1ccc([N+](=O)[O-])cc1

bond: length (Å)
- N1=C2: 1.274
- C2-C3: 1.474
- C3:C4: 1.394
- C4:C5: 1.389
- C5:C6: 1.384
- C6-N7: 1.470
- N7=O8: 1.222
- N7-O9: 1.222
- C6:C10: 1.390
- C10:C11: 1.384
- C11:C3: 1.398

angle: value (degrees)
- N1-C2-C3: 121.3
- C2-C3-C4: 119.4
- C2-C3-C11: 120.7
- C4-C3-C11: 119.9
- C3-C4-C5: 120.6
- C4-C5-C6: 118.1
- C5-C6-N7: 118.7
- C5-C6-C10: 122.6
- N7-C6-C10: 118.7
- C6-N7-O8: 117.5
- C6-N7-O9: 117.6
- O8-N7-O9: 124.9
- C6-C10-C11: 118.5
- C10-C11-C3: 120.2

C#Cc1c(N(C)CC(N)=O)noc1/C(F)=C(/OCC)[C@@H](O)Cl

bond: length (Å)
- C1#C2: 1.207
- C2-C3: 1.415
- C3:C4: 1.445
- C4-N5: 1.367
- N5-C6: 1.458
- N5-C7: 1.457
- C7-C8: 1.530
- C8-N9: 1.352
- C8=O10: 1.217
- C4:N11: 1.317
- N11:O12: 1.401
- O12:C13: 1.339
- C13-C14: 1.448
- C14-F15: 1.344
- C14=C16: 1.344
- C16-O17: 1.352
- O17-C18: 1.445
- C18-C19: 1.506
- C16-C20: 1.499
- C20-O21: 1.372
- C20-Cl22: 1.826
- C13:C3: 1.368

angle: value (degrees)
- C1-C2-C3: 178.7
- C2-C3-C4: 128.5
- C2-C3-C13: 128.3
- C4-C3-C13: 103.1
- C3-C4-N5: 127.7
- C3-C4-N11: 111.0
- N5-C4-N11: 121.2
- C4-N5-C6: 119.3
- C4-N5-C7: 117.9
- C6-N5-C7: 114.1
- N5-C7-C8: 113.7
- C7-C8-N9: 115.1
- C7-C8-O10: 121.3
- N9-C8-O10: 123.6

C#Cc1c(N(C)CC(N)=O)noc1/C(F)=C(\OCC)[C@@H](O)Cl

bond: length (Å)
- C1#C2: 1.207
- C2-C3: 1.413
- C3:C4: 1.439
- C4-N5: 1.378
- N5-C6: 1.459
- N5-C7: 1.458
- C7-C8: 1.522
- C8-N9: 1.351
- C8=O10: 1.215
- C4:N11: 1.312
- N11:O12: 1.398
- O12:C13: 1.339
- C13-C14: 1.449
- C14-F15: 1.345
- C14=C16: 1.340
- C16-O17: 1.356
- O17-C18: 1.445
- C18-C19: 1.506
- C16-C20: 1.497
- C20-O21: 1.373
- C20-Cl22: 1.826
- C13:C3: 1.367

angle: value (degrees)
- C1-C2-C3: 177.6
- C2-C3-C4: 127.5
- C2-C3-C13: 129.2
- C4-C3-C13: 103.0
- C3-C4-N5: 126.7
- C3-C4-N11: 111.5
- N5-C4-N11: 121.6
- C4-N5-C6: 115.1
- C4-N5-C7: 116.8
- C6-N5-C7: 113.2
- N5-C7-C8: 114.0
- C7-C8-N9: 115.3
- C7-C8-O10: 120.4
- N9-C8-O10: 124.3